# Bond dissociation enthalpies, calculated (isolated molecules, 298.15 K, ±2 kJ/mol)

## CC(=O)Cc1cncnc1OC(F)(F)F

| bond | radicals formed | bond dissociation enthalpy (kJ/mol) |
| --- | --- | --- |
| C-F | CC(=O)Cc1cncnc1O[C](F)F + [F] | 529 |
| C-O | CC(=O)Cc1[c]ncnc1 + [O]C(F)(F)F | 461 |
| C-H | CC(=O)Cc1cn[c]nc1OC(F)(F)F + [H] | 460 |
| C-H | CC(=O)Cc1[c]ncnc1OC(F)(F)F + [H] | 452 |
| C-C | [CH2]C(C)=O + FC(F)(F)Oc1[c]cncn1 | 424 |
| C-H | [CH2]C(=O)Cc1cncnc1OC(F)(F)F + [H] | 404 |
| C-O | CC(=O)Cc1cncnc1[O] + F[C](F)F | 376 |
| C-C | [CH3] + O=[C]Cc1cncnc1OC(F)(F)F | 359 |
| C-H | CC(=O)[CH]c1cncnc1OC(F)(F)F + [H] | 358 |
| C-C | C[C]=O + [CH2]c1cncnc1OC(F)(F)F | 301 |

## CC(=O)Cc1ncn[nH]1

| bond | radicals formed | bond dissociation enthalpy (kJ/mol) |
| --- | --- | --- |
| C-H | CC(=O)Cc1n[c]n[nH]1 + [H] | 496 |
| N-H | CC(=O)CC1=NC=N[N]1 + [H] | 456 |
| C-C | [CH2]C(C)=O + [c]1ncn[nH]1 | 449 |
| C-H | [CH2]C(=O)Cc1ncn[nH]1 + [H] | 404 |
| C-C | [CH3] + O=[C]Cc1ncn[nH]1 | 365 |
| C-H | CC(=O)[CH]c1ncn[nH]1 + [H] | 348 |
| C-C | C[C]=O + [CH2]c1ncn[nH]1 | 316 |